# Computed isomers (gas phase, 298.15 K)

## C11H19N3O3S (±0.012 eV)

isomer	relative enthalpy (eV)
NC(=O)N1C[C@@H](C[C@@H]2CCC[C@H]2[N+](=O)[O-])C[C@@H]1S	0.012
NC(=O)N1C[C@@H](C[C@@H]2CCC[C@@H]2[N+](=O)[O-])C[C@@H]1S	0.000
NC(=O)N1C[C@@H](C[C@@H]2CCC[C@@H]2[N+](=O)[O-])C[C@H]1S	0.050
NC(=O)N1C[C@@H](C[C@@H]2CCC[C@H]2[N+](=O)[O-])C[C@H]1S	0.016

## C7H15NO3 (±0.02 eV)

isomer	relative enthalpy (eV)
CN(C)C[C@@H](O)CCC(=O)O	0.000
COCC[C@@H](CN)C(=O)OC	0.644

## C13H19ClN2OS (±0.012 eV)

isomer	relative enthalpy (eV)
Clc1cnc(CC[C@@H]2CC[C@H]3SCCOC[C@@H]23)[nH]1	0.000
Clc1cnc(CC[C@@H]2CC[C@H]3SCCOC[C@H]23)[nH]1	0.163
Clc1cnc(CC[C@@H]2CC[C@@H]3SCCOC[C@@H]23)[nH]1	0.018
Clc1cnc(CC[C@@H]2CC[C@@H]3SCCOC[C@H]23)[nH]1	0.080

## C7H10O2 (±0.008 eV)

isomer	relative enthalpy (eV)
C=C(C)/C=C/[C@@H](O)C=O	0.000
C=C(C)/C=C\[C@@H](O)C=O	0.158

## C5H10O2S (±0.008 eV)

isomer	relative enthalpy (eV)
C[S@@](=O)[C@@H]1C[C@@H]1CO	0.065
C[S@@](=O)[C@H]1C[C@H]1CO	0.000
C[S@@](=O)[C@H]1C[C@@H]1CO	0.065
C[S@@](=O)[C@@H]1C[C@H]1CO	0.074

## C9H11F3N4O2 (±0.012 eV)

isomer	relative enthalpy (eV)
COC(=O)[C@@]1(F)CC[C@@H](C(F)F)Nc2[nH]nnc21	0.045
COC(=O)[C@@]1(F)CC[C@H](C(F)F)Nc2[nH]nnc21	0.000